**Conformers of C/N=C(/CN)SC (calculated, isolated molecules, atoms numbered as in the SMILES, hydrogens last, ±0.4 kJ/mol)**

conformer: shape | energy above the lowest (kJ/mol)
1: N2-C3-C4-N5 -1°; C3-C4-N5-H13 -59°; N2-C3-S6-C7 179° | 0.00
2: N2-C3-C4-N5 -107°; C3-C4-N5-H13 178°; N2-C3-S6-C7 -177° | 2.41
3: N2-C3-C4-N5 -100°; C3-C4-N5-H13 59°; N2-C3-S6-C7 -167° | 6.17